## Deprotonation enthalpies of CCc1ncc(C(C)=O)nc1SCC(C)COC(F)(F)F (computed, gas phase, 298.15 K, ±0.03 eV)

ion formed: atom, deprotonation enthalpy (eV)
[CH2-]C(=O)c1cnc(CC)c(SCC(C)COC(F)(F)F)n1: C, 15.259